# Reaction enthalpies from bond strengths, calculated (isolated molecules, 298.15 K, bond dissociation enthalpies in kJ/mol, ±2 kJ/mol)

CN=CCS(C)=O + O (water) -> CN=C(O)CS(C)=O + [H][H] (hydrogen): ΔH 10.1 kJ/mol
  broken: C-H in CN=CCS(C)=O 403.0, O-H in O (water) 496.4
  formed: C-O in CN=C(O)CS(C)=O 453.9, H-H in [H][H] (hydrogen) 435.4

C1=C(C2CC2)CC1 + ClCl (chlorine) -> ClC1CC1 (chlorocyclopropane) + ClC1=CCC1: ΔH -81.6 kJ/mol
  broken: C-C in C1=C(C2CC2)CC1 473.5, Cl-Cl in ClCl (chlorine) 242.0
  formed: C-Cl in ClC1CC1 (chlorocyclopropane) 383.8, C-Cl in ClC1=CCC1 413.3

C#Cc1noc(C)n1 + S (hydrogen sulfide) -> CS (methanethiol) + C#Cc1ncon1: ΔH 52.2 kJ/mol
  broken: C-C in C#Cc1noc(C)n1 482.0, S-H in S (hydrogen sulfide) 380.5
  formed: C-S in CS (methanethiol) 311.1, C-H in C#Cc1ncon1 499.2

CCN=CCSC + F (hydrogen fluoride) -> CCF + CSCC=N: ΔH 36.0 kJ/mol
  broken: C-N in CCN=CCSC 316.6, F-H in F (hydrogen fluoride) 570.3
  formed: C-F in CCF 473.2, N-H in CSCC=N 377.7

CC(C)(C)C1C=C1 + OO (hydrogen peroxide) -> CC(C)(C)C1C=C1O + O (water): ΔH -276.5 kJ/mol
  broken: C-H in CC(C)(C)C1C=C1 450.3, O-O in OO (hydrogen peroxide) 209.5
  formed: C-O in CC(C)(C)C1C=C1O 439.9, H-O in O (water) 496.4

NC(=O)C1OC1CF + ClCl (chlorine) -> NC(=O)Cl + FCC1OC1Cl: ΔH -93.9 kJ/mol
  broken: C-C in NC(=O)C1OC1CF 387.0, Cl-Cl in ClCl (chlorine) 242.0
  formed: C-Cl in NC(=O)Cl 353.2, C-Cl in FCC1OC1Cl 369.7

CNC(=O)OCCO + CCl (chloromethane) -> CO (methanol) + CNC(=O)OCCCl: ΔH 13.8 kJ/mol
  broken: O-C in CNC(=O)OCCO 404.7, C-Cl in CCl (chloromethane) 349.7
  formed: O-C in CO (methanol) 384.1, C-Cl in CNC(=O)OCCCl 356.5